**Conformers (calculated, gas phase, atoms numbered as in the SMILES, hydrogens last, from a machine-learned potential, ±0.4 kJ/mol)**

**C[C@H]1CC[C@@H](C)CC1**

| conformer | shape | ΔE (kJ/mol) |
| --- | --- | --- |
| 1 | C1 on C2 equatorial; C6 on C5 axial | 0.0 |
| 2 | differs in other angles | 19.0 |
| 3 | differs in other angles | 20.5 |

**C[C@H]1CC[C@H](C)CC1**

| conformer | shape | ΔE (kJ/mol) |
| --- | --- | --- |
| 1 | C1 on C2 equatorial; C6 on C5 equatorial | 0.0 |
| 2 | differs in other angles | 27.9 |
| 3 | differs in other angles | 32.9 |

**C[C@H]1CC[C@@H](C2CC2)CC1**

| conformer | shape | ΔE (kJ/mol) |
| --- | --- | --- |
| 1 | C4-C5-C6-C7 -152°; C1 on C2 equatorial; C6 on C5 axial | 0.0 |
| 2 | C4-C5-C6-C7 -83°; C1 on C2 axial; C6 on C5 equatorial | 1.5 |
| 3 | C4-C5-C6-C7 152°; C1 on C2 axial; C6 on C5 equatorial | 8.4 |
| 4 | C4-C5-C6-C7 123°; C1 on C2 equatorial; C6 on C5 axial | 12.7 |
| 5 | C4-C5-C6-C7 -81° | 20.7 |

**C[C@H]1CC[C@H](C2CC2)CC1**

| conformer | shape | ΔE (kJ/mol) |
| --- | --- | --- |
| 1 | C4-C5-C6-C7 83°; C1 on C2 equatorial; C6 on C5 equatorial | 0.0 |
| 2 | C4-C5-C6-C7 -49°; C1 on C2 equatorial; C6 on C5 equatorial | 7.2 |
| 3 | C4-C5-C6-C7 81° | 27.9 |